**Calculated effects of one substituent (isolated molecules)**

**Length of the B-C bond**

substituent: molecule | length of the B-C bond (Å)
- propargyl: C#CCBCB(O)O | 1.541
- 4-pyridyl: OB(O)CBc1ccncc1 | 1.554
- 4-chlorophenyl: OB(O)CBc1ccc(Cl)cc1 | 1.557
- dimethylphosphino: CP(C)BCB(O)O | 1.563
- dimethylamino: CN(C)BCB(O)O | 1.581

**Length of the N:N bond**

substituent: molecule | length of the N:N bond (Å)
- ethynyl: C#Cc1ccc(C)nn1 | 1.331
- methoxycarbonyl: COC(=O)c1ccc(C)nn1 | 1.332
- phenyl: Cc1ccc(-c2ccccc2)nn1 | 1.333
- aminomethyl: Cc1ccc(CN)nn1 | 1.338
- methylthio: CSc1ccc(C)nn1 | 1.344

- cyano: CC(=O)c1cc(C#N)[nH]n1 | 1.328
- trimethylsilyl: CC(=O)c1cc([Si](C)(C)C)[nH]n1 | 1.334
- H: CC(=O)c1cc[nH]n1 | 1.335
- phenyl: CC(=O)c1cc(-c2ccccc2)[nH]n1 | 1.336
- hydroxy: CC(=O)c1cc(O)[nH]n1 | 1.346